**Computed reaction enthalpies from bond strengths (gas phase, 298.15 K, bond dissociation enthalpies in kcal/mol, ±0.5 kcal/mol)**

CC(N)(C#N)S(C)(=O)=O + hydrogen chloride (Cl) -> CC(Cl)(C#N)S(C)(=O)=O + ammonia (N): ΔH 6.2 kcal/mol
  broken: C-N in CC(N)(C#N)S(C)(=O)=O 80.6, Cl-H in hydrogen chloride (Cl) 103.0
  formed: C-Cl in CC(Cl)(C#N)S(C)(=O)=O 70.2, N-H in ammonia (N) 107.2

C#Cc1cocc1CC + chlorine (ClCl) -> C#Cc1coc(Cl)c1CC + hydrogen chloride (Cl): ΔH -27.0 kcal/mol
  broken: C-H in C#Cc1cocc1CC 120.1, Cl-Cl in chlorine (ClCl) 57.8
  formed: C-Cl in C#Cc1coc(Cl)c1CC 101.9, H-Cl in hydrogen chloride (Cl) 103.0

O=C(O)C(=O)CCF + methane (C) -> pyruvic acid (CC(=O)C(=O)O) + CCF: ΔH 0.3 kcal/mol
  broken: C-C in O=C(O)C(=O)CCF 87.4, C-H in methane (C) 104.7
  formed: C-C in pyruvic acid (CC(=O)C(=O)O) 88.9, C-H in CCF 102.9